Conformers of CC(C)/C(O)=C/C(=O)CCN, calculated (isolated molecules, atoms numbered as in the SMILES, hydrogens last, ±0.4 kJ/mol)

conformer: shape | relative energy (kJ/mol)
1: C1-C2-C4-O5 -62°; C2-C4-O5-H19 179°; C4-C6-C7-O8 0°; C6-C7-C9-C10 -175°; C7-C9-C10-N11 66°; hydrogen bond O5-H···O8 1.65 Å | 0.0
2: C1-C2-C4-O5 170°; C2-C4-O5-H19 179°; C4-C6-C7-O8 0°; C6-C7-C9-C10 174°; C7-C9-C10-N11 -66°; hydrogen bond O5-H···O8 1.65 Å | 1.2
3: C1-C2-C4-O5 -62°; C2-C4-O5-H19 -180°; C4-C6-C7-O8 0°; C6-C7-C9-C10 -172°; C7-C9-C10-N11 65°; hydrogen bond O5-H···O8 1.65 Å | 3.0
4: C1-C2-C4-O5 -63°; C2-C4-O5-H19 180°; C4-C6-C7-O8 -1°; C6-C7-C9-C10 107°; C7-C9-C10-N11 -66°; hydrogen bond O5-H···O8 1.62 Å | 5.8
5: C1-C2-C4-O5 -60°; C2-C4-O5-H19 180°; C4-C6-C7-O8 0°; C6-C7-C9-C10 177°; C7-C9-C10-N11 176°; hydrogen bond O5-H···O8 1.65 Å | 6.8